## Electron affinities of radicals (computed, gas phase, 298.15 K, ±0.6 kcal/mol)

radical: anion; electron affinity (kcal/mol)
- COC(=O)[C]1CCCS1: COC(=O)[C-]1CCCS1; 29.3
- [CH2]C(=O)C1(C)CCCC1: [CH2-]C(=O)C1(C)CCCC1; 43.8
- OCC[N]c1cccc(-c2ccccc2)c1: OCC[N-]c1cccc(-c2ccccc2)c1; 48.8
- [O]CCNc1cccc(-c2ccccc2)c1: [O-]CCNc1cccc(-c2ccccc2)c1; 58.4